Isomers, computed (isolated molecules, 298.15 K)

C10H20 (±0.8 kJ/mol):

isomer,relative enthalpy (kJ/mol)
CC[C@@H]1CCC[C@@H]1C(C)C,5
CC[C@@H]1CCC[C@H]1C(C)C,0

C8H11NO (±1.9 kJ/mol):

isomer,relative enthalpy (kJ/mol)
C=C(C)/C=C/[C@@H](O)CC#N,96
C=Cc1ccc(COC)[nH]1,94
C=Cc1cccn1CCO,79
C[C@H]1C=C[C@@H](C(N)=O)C=C1,0

C13H11Cl (±3 kJ/mol):

isomer,relative enthalpy (kJ/mol)
C#CC/C=C/C=C/c1ccc(Cl)cc1,262
Clc1ccccc1Cc1ccccc1,0

C14H18N4O2 (±1.3 kJ/mol):

isomer,relative enthalpy (kJ/mol)
CC(C)(C)[C@@H]1CC[C@@H](C(=O)O)c2cc3nn[nH]c3nc21,4
CC(C)(C)[C@@H]1CC[C@H](C(=O)O)c2cc3nn[nH]c3nc21,0

C11H15NS (±1 kJ/mol):

isomer,relative enthalpy (kJ/mol)
CSc1cccc(/C=C\N(C)C)c1,13
CSc1cccc(/C=C/N(C)C)c1,0

C12H14O3 (±1 kJ/mol):

isomer,relative enthalpy (kJ/mol)
C=C[C@@H](O/C=C/CC(C)=O)c1ccco1,4
C=C[C@@H](O/C=C\CC(C)=O)c1ccco1,0